Calculated geometry of C#C/C=C/C(=C)C(N)=O, C7H7NO (isolated molecules, Å, at the energy minimum)

Rotational constants (GHz): 3.580, 0.864, 0.731

16
C7H7NO
C 4.0623 0.0696 0.8262
C 2.8731 0.2168 0.6701
C 1.4733 0.4115 0.5092
C 0.7493 -0.3148 -0.3623
C -0.6877 -0.2082 -0.5791
C -1.2954 -0.9479 -1.5222
C -1.4906 0.7651 0.2362
N -2.7154 0.3125 0.6256
O -1.0961 1.8844 0.5019
H 5.1073 -0.0609 0.9579
H 1.0024 1.1845 1.0996
H 1.2549 -1.0619 -0.9627
H -2.3541 -0.8595 -1.7163
H -0.7249 -1.6278 -2.1398
H -2.9176 -0.6687 0.6125
H -3.2407 0.9051 1.2431